Bond lengths and angles, calculated (gas phase, atoms numbered as in the SMILES, hydrogens last)

N#Cc1ccc(CC(O)(O)C(F)(F)F)cc1:

bond: length (Å)
N1#C2: 1.158
C2-C3: 1.435
C3:C4: 1.397
C4:C5: 1.386
C5:C6: 1.397
C6-C7: 1.503
C7-C8: 1.529
C8-O9: 1.392
C8-O10: 1.396
C8-C11: 1.537
C11-F12: 1.333
C11-F13: 1.334
C11-F14: 1.330
C6:C15: 1.395
C15:C16: 1.389
C16:C3: 1.394

angle: value (degrees)
N1-C2-C3: 179.9
C2-C3-C4: 119.9
C2-C3-C16: 119.9
C4-C3-C16: 120.2
C3-C4-C5: 119.8
C4-C5-C6: 120.7
C5-C6-C7: 120.7
C5-C6-C15: 119.0
C7-C6-C15: 120.3
C6-C7-C8: 111.2
C7-C8-O9: 113.3
C7-C8-O10: 107.5
C7-C8-C11: 110.4
O9-C8-O10: 112.0

N#Cc1ccc(CC(O)(O)O)cc1:

bond: length (Å)
N1#C2: 1.158
C2-C3: 1.434
C3:C4: 1.394
C4:C5: 1.389
C5:C6: 1.396
C6-C7: 1.502
C7-C8: 1.528
C8-O9: 1.403
C8-O10: 1.392
C8-O11: 1.385
C6:C12: 1.397
C12:C13: 1.386
C13:C3: 1.397

angle: value (degrees)
N1-C2-C3: 179.8
C2-C3-C4: 120.0
C2-C3-C13: 119.9
C4-C3-C13: 120.1
C3-C4-C5: 119.5
C4-C5-C6: 121.0
C5-C6-C7: 120.3
C5-C6-C12: 118.8
C7-C6-C12: 120.8
C6-C7-C8: 112.8
C7-C8-O9: 112.1
C7-C8-O10: 111.0
C7-C8-O11: 107.3
O9-C8-O10: 105.5